Electron affinities of radicals, calculated (gas phase, 298.15 K, from a machine-learned potential, ±2 kJ/mol)

radical: anion; electron affinity (kJ/mol)
[NH]C1CCCCC1C1CC1: [NH-]C1CCCCC1C1CC1; 88.1
[NH]C1CCCCC1C(F)(F)F: [NH-]C1CCCCC1C(F)(F)F; 119.5
[NH]C1CCCCC1C=O: [NH-]C1CCCCC1C=O; 128.0
NC(=O)[C]1CCCCC1c1ccccc1: NC(=O)[C-]1CCCCC1c1ccccc1; 152.5
NC(=O)[C]1CCCCC1S: NC(=O)[C-]1CCCCC1S; 165.0
NC(=O)[C]1CCCCC1O: NC(=O)[C-]1CCCCC1O; 173.3
NC1CCCC[C]1C=O: NC1CCCC[C-]1C=O; 176.2
NC1CCCCC1C[O]: NC1CCCCC1C[O-]; 209.7
NC(=O)C1CCCCC1[S]: NC(=O)C1CCCCC1[S-]; 258.2
NC(=O)C1CCCCC1[O]: NC(=O)C1CCCCC1[O-]; 276.0
[NH]C(=O)C1CCCCC1F: [NH-]C(=O)C1CCCCC1F; 280.4
[NH]C(=O)C1CCCCC1c1ccccc1: [NH-]C(=O)C1CCCCC1c1ccccc1; 286.1
[NH]C(=O)C1CCCCC1S: [NH-]C(=O)C1CCCCC1S; 302.5
[NH]C(=O)C1CCCCC1O: [NH-]C(=O)C1CCCCC1O; 320.1